# Conformers, computed (gas phase, atoms numbered as in the SMILES, hydrogens last, machine-learned potential, ±0.4 kJ/mol)

## C=C[C@H](O/C=C\Br)C(C)=O

conformer: shape | ΔE (kJ/mol)
- 1: C1-C2-C3-O4 4°; C2-C3-O4-C5 165°; C3-O4-C5-C6 158°; C2-C3-C8-C9 92° | 0.0
- 2: C1-C2-C3-O4 -133°; C2-C3-O4-C5 66°; C3-O4-C5-C6 177°; C2-C3-C8-C9 92° | 5.4
- 3: C1-C2-C3-O4 -142°; C2-C3-O4-C5 170°; C3-O4-C5-C6 157°; C2-C3-C8-C9 80° | 5.7
- 4: C1-C2-C3-O4 -120°; C2-C3-O4-C5 68°; C3-O4-C5-C6 172°; C2-C3-C8-C9 152° | 7.2

## C=C[C@H](O/C=C/Br)C(C)C

- 1: C1-C2-C3-O4 -130°; C2-C3-O4-C5 77°; C3-O4-C5-C6 -2°; C2-C3-C8-C9 178° | 0.0
- 2: C1-C2-C3-O4 -140°; C2-C3-O4-C5 74°; C3-O4-C5-C6 -2°; C2-C3-C8-C9 -69° | 0.4
- 3: C1-C2-C3-O4 -119°; C2-C3-O4-C5 70°; C3-O4-C5-C6 172°; C2-C3-C8-C9 179° | 2.5
- 4: C1-C2-C3-O4 -125°; C2-C3-O4-C5 68°; C3-O4-C5-C6 176°; C2-C3-C8-C9 -68° | 3.9
- 5: C1-C2-C3-O4 -132°; C2-C3-O4-C5 157°; C3-O4-C5-C6 1°; C2-C3-C8-C9 52° | 4.5

## C=C[C@H](O/C=C\Br)C(C)C

- 1: C1-C2-C3-O4 6°; C2-C3-O4-C5 77°; C3-O4-C5-C6 -171°; C2-C3-C8-C9 65° | 0.0
- 2: C1-C2-C3-O4 -120°; C2-C3-O4-C5 70°; C3-O4-C5-C6 -178°; C2-C3-C8-C9 178° | 0.3
- 3: C1-C2-C3-O4 13°; C2-C3-O4-C5 74°; C3-O4-C5-C6 -170°; C2-C3-C8-C9 -178° | 1.7
- 4: C1-C2-C3-O4 -126°; C2-C3-O4-C5 67°; C3-O4-C5-C6 171°; C2-C3-C8-C9 60° | 2.1
- 5: C1-C2-C3-O4 5°; C2-C3-O4-C5 162°; C3-O4-C5-C6 162°; C2-C3-C8-C9 -63° | 4.2

## C=C[C@H](O/C=C/Br)C(F)F

- 1: C1-C2-C3-O4 -139°; C2-C3-O4-C5 75°; C3-O4-C5-C6 -2°; C2-C3-C8-F9 -68° | 0.0
- 2: C1-C2-C3-O4 5°; C2-C3-O4-C5 79°; C3-O4-C5-C6 -170°; C2-C3-C8-F9 -172° | 1.4
- 3: C1-C2-C3-O4 -2°; C2-C3-O4-C5 150°; C3-O4-C5-C6 167°; C2-C3-C8-F9 -59° | 2.2
- 4: C1-C2-C3-O4 -6°; C2-C3-O4-C5 154°; C3-O4-C5-C6 150°; C2-C3-C8-F9 53° | 7.2

## C=C[C@H](O/C=C\Br)C(F)F

- 1: C1-C2-C3-O4 -1°; C2-C3-O4-C5 149°; C3-O4-C5-C6 -179°; C2-C3-C8-F9 -175° | 0.0
- 2: C1-C2-C3-O4 -127°; C2-C3-O4-C5 65°; C3-O4-C5-C6 172°; C2-C3-C8-F9 50° | 3.3
- 3: C1-C2-C3-O4 5°; C2-C3-O4-C5 77°; C3-O4-C5-C6 -170°; C2-C3-C8-F9 54° | 4.1
- 4: C1-C2-C3-O4 -4°; C2-C3-O4-C5 156°; C3-O4-C5-C6 165°; C2-C3-C8-F9 52° | 8.1

## C=C[C@H](O/C=C\Br)c1ccc(C(F)(F)F)cc1

- 1: C1-C2-C3-O4 131°; C2-C3-O4-C5 168°; C3-O4-C5-C6 155°; C2-C3-C8-C9 -94°; C10-C11-C12-F13 24° | 0.0
- 2: C1-C2-C3-O4 -123°; C2-C3-O4-C5 68°; C3-O4-C5-C6 180°; C2-C3-C8-C9 115°; C10-C11-C12-F13 -142° | 0.0
- 3: C1-C2-C3-O4 2°; C2-C3-O4-C5 173°; C3-O4-C5-C6 166°; C2-C3-C8-C9 -106°; C10-C11-C12-F13 -147° | 0.2
- 4: C1-C2-C3-O4 -123°; C2-C3-O4-C5 68°; C3-O4-C5-C6 -178°; C2-C3-C8-C9 -66°; C10-C11-C12-F13 -109° | 0.2
- 5: C1-C2-C3-O4 -124°; C2-C3-O4-C5 169°; C3-O4-C5-C6 156°; C2-C3-C8-C9 92°; C10-C11-C12-F13 -158° | 0.7